Enthalpies of isomers (calculated, isolated molecules, 298.15 K):

C9H8F3NO2S (±0.7 kcal/mol)

isomer	ΔH relative to the lowest isomer listed (kcal/mol)
O=C(COC(F)(F)F)SCc1ccncc1	0.0
O=[N+]([O-])c1ccc(CSCC(F)(F)F)cc1	52.7

C18H28N2O (±0.3 kcal/mol)

isomer	ΔH relative to the lowest isomer listed (kcal/mol)
CC[C@H]1CCC[C@H]2CCCCC[C@H](/C=C\c3cnno3)[C@@H]21	0.6
CC[C@H]1CCC[C@H]2CCCCC[C@@H](/C=C\c3cnno3)[C@H]21	0.0
CC[C@H]1CCC[C@H]2CCCCC[C@@H](/C=C/c3cnno3)[C@@H]21	0.0
CC[C@H]1CCC[C@H]2CCCCC[C@H](/C=C/c3cnno3)[C@@H]21	0.0

C14H17NO3 (±0.3 kcal/mol)

isomer	ΔH relative to the lowest isomer listed (kcal/mol)
O=C(Nc1ccccc1)[C@H]1CO[C@H]2C[C@]21CCO	1.5
O=C(Nc1ccccc1)[C@H]1CO[C@@H]2C[C@@]21CCO	0.0

C12H8F3N (±0.7 kcal/mol)

isomer	ΔH relative to the lowest isomer listed (kcal/mol)
FC(F)(F)c1ccc(-c2ccccc2)nc1	0.0
FC(F)(F)c1ccncc1-c1ccccc1	5.0
N#Cc1ccc([C@H]2C=C(C(F)(F)F)C2)cc1	38.0

C7H15NO (±0.4 kcal/mol)

isomer	ΔH relative to the lowest isomer listed (kcal/mol)
NC[C@H]1CCC[C@@H]1CO	7.3
CO[C@H]1CCC[C@@H]1CN	18.9
COC[C@H]1N[C@@H]1C(C)C	40.5
CC(C)(C)[N@]1C[C@H]1CO	32.4
CC(C)[N@]1C[C@H]1CCO	32.1
CN(C)[C@H]1CCC[C@H]1O	16.6
N[C@H]1CCCC[C@@H]1CO	1.1
CO[C@H]1CCCC[C@@H]1N	10.9
CO[C@H]1N[C@@H]1C(C)(C)C	37.2
NC[C@H]1CCCC[C@@H]1O	0.0
CO[N@]1C[C@H]1C(C)(C)C	67.1
CC(C)[C@H]1O[C@@H]1N(C)C	38.4

C16H17N5O3 (±0.3 kcal/mol)

isomer	ΔH relative to the lowest isomer listed (kcal/mol)
CCc1cc(C(=O)Nc2nc3c(nc2OC)CC3)c(/C=N\O)cn1	1.6
CCc1cc(C(=O)Nc2nc3c(nc2OC)CC3)c(/C=N/O)cn1	0.0

C5H8FNO (±0.18 kcal/mol)

isomer	ΔH relative to the lowest isomer listed (kcal/mol)
C=C(F)CO/C=C/N	3.8
C=C(F)CO/C=C\N	0.0

C13H16N4O4 (±0.9 kcal/mol)

isomer	ΔH relative to the lowest isomer listed (kcal/mol)
COc1nc2nnc(C=O)c(N(C(C)=O)C(C)(C)C)c2o1	0.0
CC(=O)[C@H]1CC[C@H]2C[C@H](NC(=O)c3nnoc3C=O)N[C@H]21	5.1
Nc1cc(NO)ccc1/C=N/[C@H]1C[C@H]2CO[C@@]2([N+](=O)[O-])C1	81.9
CC(=O)[C@H]1C[C@@H](NC(=O)[C@@H]2NCNc3ccncc32)OO1	24.2
O=C(N[C@H]1OC[C@H]2CCC[C@H]2O1)c1cc(/C=N\O)ncn1	1.1